## Effects of one substituent, computed (gas phase, 298.15 K, ±0.5 kcal/mol)

### Bond dissociation enthalpy

substituent,molecule,product,bond dissociation enthalpy (kcal/mol)
4-methylphenyl,Cc1ccc(C(O)(C#N)C[N+](=O)[O-])cc1,Cc1ccc([C](C#N)C[N+](=O)[O-])cc1 + [OH],76.2
methylthio,CSC(O)(C#N)C[N+](=O)[O-],CS[C](C#N)C[N+](=O)[O-] + [OH],78.0
amino,N#CC(N)(O)C[N+](=O)[O-],N#C[C](N)C[N+](=O)[O-] + [OH],80.1
methylsulfonyl,CS(=O)(=O)C(O)(C#N)C[N+](=O)[O-],CS(=O)(=O)[C](C#N)C[N+](=O)[O-] + [OH],86.1
H,N#CC(O)C[N+](=O)[O-],N#C[CH]C[N+](=O)[O-] + [OH],86.2

substituent,molecule,product,bond dissociation enthalpy (kcal/mol)
dimethylamino,CSc1ccc2ccc(N(C)C)cc2n1,CSc1ccc2[c]cc(N(C)C)cc2n1 + [H],112.5
isopropyl,CSc1ccc2ccc(C(C)C)cc2n1,CSc1ccc2[c]cc(C(C)C)cc2n1 + [H],112.6
acetamido,CSc1ccc2ccc(NC(C)=O)cc2n1,CSc1ccc2[c]cc(NC(C)=O)cc2n1 + [H],112.9
hydroxy,CSc1ccc2ccc(O)cc2n1,CSc1ccc2[c]cc(O)cc2n1 + [H],113.0
methylsulfonyl,CSc1ccc2ccc(S(C)(=O)=O)cc2n1,CSc1ccc2[c]cc(S(C)(=O)=O)cc2n1 + [H],113.2

### Proton affinity

substituent,molecule,product,proton affinity (kcal/mol)
H,COC(=O)NCCO,C[OH+]C(=O)NCCO,196.4
benzyl,O=C(NCCO)OCCc1ccccc1,O=C(NCCO)[OH+]CCc1ccccc1,198.3
vinyl,C=CCOC(=O)NCCO,C=CC[OH+]C(=O)NCCO,200.2
tert-butyl,CC(C)(C)COC(=O)NCCO,CC(C)(C)C[OH+]C(=O)NCCO,200.5
cyclopropyl,O=C(NCCO)OCC1CC1,O=C(NCCO)[OH+]CC1CC1,200.8